Deprotonation enthalpy by substituent (computed, isolated molecules, 298.15 K, machine-learned potential, ±0.02 eV):

| substituent | molecule | product | deprotonation enthalpy (eV) |
| --- | --- | --- | --- |
| nitro | CP(C)NC(=O)N[N+](=O)[O-] | CP(C)NC(=O)[N-][N+](=O)[O-] | 14.153 |
| fluoro | CP(C)NC(=O)NF | CP(C)NC(=O)[N-]F | 14.688 |
| phenyl | CP(C)NC(=O)Nc1ccccc1 | CP(C)NC(=O)[N-]c1ccccc1 | 14.899 |
| vinyl | C=CNC(=O)NP(C)C | C=C[N-]C(=O)NP(C)C | 15.053 |
| amino | CP(C)NC(=O)NN | CP(C)NC(=O)[N-]N | 15.311 |
| H | CP(C)NC(N)=O | CP(C)NC([NH-])=O | 15.464 |